Tautomeric equilibria (computed, gas phase, 298.15 K, ±0.6 kcal/mol)

tautomer A: tautomer B, ΔH (A to B) (kcal/mol), ΔG (A to B) (kcal/mol)
- COc1ccc(C2=C(O)OCC2)cc1: COc1ccc(C2CCOC2=O)cc1, -19.2, -18.9